Calculated electron affinities of radicals (gas phase, 298.15 K, from a machine-learned potential, ±0.6 kcal/mol)

radical: anion | electron affinity (kcal/mol)
[CH2]C(=O)OC(C)c1ccc(F)cc1: [CH2-]C(=O)OC(C)c1ccc(F)cc1 | 46.1